# Conformers, computed (gas phase, atoms numbered as in the SMILES, hydrogens last, ±0.1 kcal/mol)

## C=CC/C=C/C=C\C=C\Br

| conformer | shape | energy above the lowest (kcal/mol) |
| --- | --- | --- |
| 1 | C1-C2-C3-C4 -116°; C2-C3-C4-C5 -117°; C4-C5-C6-C7 180°; C6-C7-C8-C9 -180° | 0.00 |
| 2 | C1-C2-C3-C4 -10°; C2-C3-C4-C5 117°; C4-C5-C6-C7 180°; C6-C7-C8-C9 180° | 0.15 |
| 3 | C1-C2-C3-C4 -120°; C2-C3-C4-C5 118°; C4-C5-C6-C7 179°; C6-C7-C8-C9 -180° | 0.50 |
| 4 | C1-C2-C3-C4 -116°; C2-C3-C4-C5 8°; C4-C5-C6-C7 -174°; C6-C7-C8-C9 40° | 2.96 |
| 5 | C1-C2-C3-C4 -116°; C2-C3-C4-C5 -115°; C4-C5-C6-C7 42°; C6-C7-C8-C9 -173° | 3.05 |

## C=C[C@H](N/C=C/C(F)(F)F)c1ccco1

| conformer | shape | energy above the lowest (kcal/mol) |
| --- | --- | --- |
| 1 | C1-C2-C3-N4 8°; C2-C3-N4-C5 84°; C3-N4-C5-C6 -15°; C5-C6-C7-F8 123°; C2-C3-C11-C12 19° | 0.00 |
| 2 | C1-C2-C3-N4 117°; C2-C3-N4-C5 165°; C3-N4-C5-C6 -6°; C5-C6-C7-F8 119°; C2-C3-C11-C12 102° | 0.55 |
| 3 | C1-C2-C3-N4 -123°; C2-C3-N4-C5 68°; C3-N4-C5-C6 10°; C5-C6-C7-F8 124°; C2-C3-C11-C12 -112° | 0.99 |
| 4 | C1-C2-C3-N4 -15°; C2-C3-N4-C5 163°; C3-N4-C5-C6 -5°; C5-C6-C7-F8 -1°; C2-C3-C11-C12 118° | 1.23 |
| 5 | C1-C2-C3-N4 -3°; C2-C3-N4-C5 -79°; C3-N4-C5-C6 19°; C5-C6-C7-F8 2°; C2-C3-C11-C12 6° | 1.72 |